Conformers of COCc1c(OC(F)(F)F)ccc(C(F)F)c1OCP(C)C (computed, gas phase, atoms numbered as in the SMILES, hydrogens last, ±0.4 kJ/mol)

conformer	shape	relative energy (kJ/mol)
1	C1-O2-C3-C4 177°; O2-C3-C4-C5 -88°; C4-C5-O6-C7 -108°; C5-O6-C7-F8 174°; C12-C13-C14-F15 104°	0.0
2	C1-O2-C3-C4 69°; O2-C3-C4-C5 65°; C4-C5-O6-C7 -121°; C5-O6-C7-F8 -77°; C12-C13-C14-F15 105°	3.8
3	C1-O2-C3-C4 -180°; O2-C3-C4-C5 82°; C4-C5-O6-C7 106°; C5-O6-C7-F8 -175°; C12-C13-C14-F15 104°	6.8
4	C1-O2-C3-C4 -174°; O2-C3-C4-C5 83°; C4-C5-O6-C7 110°; C5-O6-C7-F8 67°; C12-C13-C14-F15 92°	8.7
5	C1-O2-C3-C4 71°; O2-C3-C4-C5 72°; C4-C5-O6-C7 -178°; C5-O6-C7-F8 -62°; C12-C13-C14-F15 98°	12.9